A distorted molecule: calculated forces (eV/Å, ±0.009) and positions (Å); atoms in the order of the SMILES, hydrogens last

**CC(=O)CCCOO**

Energy above the relaxed shape: 0.44 eV

Forces:
C1 0.23 -2.18 -3.50
C2 0.88 -0.06 1.88
O3 -1.99 0.18 -1.69
C4 1.33 0.93 -0.32
C5 -1.75 -2.16 -1.74
C6 -0.54 0.48 0.60
O7 0.26 0.34 0.08
O8 0.15 -1.11 -1.68
H9 -0.57 0.73 -0.18
H10 0.28 -0.20 2.66
H11 0.55 1.55 0.79
H12 -0.06 -0.41 0.20
H13 -0.07 -0.18 0.11
H14 0.11 0.08 0.48
H15 1.11 0.76 0.94
H16 0.86 0.23 0.53
H17 -0.10 -0.02 -0.24
H18 -0.68 1.04 1.08

Positions:
C1 -1.81 0.06 1.77
C2 -0.49 0.36 1.10
O3 0.57 0.29 1.76
C4 -0.59 0.81 -0.33
C5 0.75 0.74 -1.10
C6 0.99 -0.73 -1.59
O7 0.96 -1.67 -0.50
O8 2.16 -1.44 0.32
H9 -2.57 0.76 1.49
H10 -1.71 -0.04 2.78
H11 -2.16 -0.95 1.32
H12 -0.89 1.88 -0.30
H13 -1.38 0.30 -0.87
H14 0.69 1.33 -2.03
H15 1.58 1.01 -0.53
H16 0.14 -1.07 -2.25
H17 1.95 -0.82 -2.08
H18 1.82 -0.83 0.95

Bond to hydrogen, length, relaxed length, force on H away from its neighbour:
C1–H9 1.07 1.09 0.93
C1–H10 1.02 1.09 2.68
C1–H11 1.16 1.08 -1.82
C4–H12 1.11 1.10 -0.37
C4–H13 1.08 1.08 0.08
C5–H14 1.10 1.09 -0.37
C5–H15 1.04 1.09 1.59
C6–H16 1.13 1.09 -1.03
C6–H17 1.08 1.09 0.02
O8–H18 0.94 0.97 1.64